Geometry and vibrations (computed, isolated molecules, Å, at the energy minimum)

FC(F)/C=C\C=C/c1ccncc1, C10H9F2N:

22
C10H9F2N
H 0.25 1.50 -3.08
H -0.40 -3.22 -2.09
C 0.11 0.46 -2.81
C -0.26 -2.16 -2.27
C -0.49 0.20 1.43
C 0.38 0.03 -1.51
C 0.52 1.03 0.79
H 0.86 1.43 3.45
C 0.87 0.98 -0.51
H -1.53 -0.50 3.12
F 0.54 -0.08 4.69
C -0.73 0.12 2.75
H -0.56 -0.12 -4.77
H 1.56 1.72 -0.87
H 1.00 1.79 1.39
N -0.53 -1.74 -3.51
C -0.34 -0.45 -3.76
C 0.04 0.83 3.81
H -1.12 -0.38 0.77
C 0.20 -1.33 -1.25
H 0.43 -1.75 -0.28
F -0.80 1.63 4.52

Vibrational wavenumbers, cm⁻¹: 22, 30, 45, 94, 136, 196, 218, 273, 384, 397, 414, 444, 492, 539, 591, 624, 675, 722, 758, 773, 813, 813, 864, 891, 984, 986, 998, 1005, 1008, 1022, 1087, 1092, 1107, 1123, 1153, 1220, 1236, 1244, 1266, 1292, 1360, 1364, 1373, 1428, 1441, 1481, 1530, 1593, 1638, 1656, 1706, 3129, 3160, 3174, 3175, 3177, 3187, 3195, 3196, 3204
Zero-point energy: 443.8 kJ/mol
Entropy at 298.15 K (vibrations below 60 cm^-1 counted as 60): 450.6 J/(mol K)
Rotational constants (GHz): 2.458, 0.279, 0.264

FC(F)/C=C\C=C\c1ccncc1, C10H9F2N:

22
C10H9F2N
N -3.95 0.46 1.47
F 4.46 -1.63 0.48
C 3.23 -0.49 -1.14
F 3.73 -2.76 -1.24
H -3.10 -1.03 2.59
H -0.09 1.70 -1.15
C -3.73 1.36 0.50
H -0.88 -0.90 1.56
H -4.57 1.98 0.23
C 3.41 -1.75 -0.38
H -2.40 2.26 -0.92
H 4.08 -0.20 -1.74
C -2.51 1.51 -0.15
C 0.90 0.02 -0.40
C -0.16 0.85 -0.49
C -2.92 -0.32 1.80
C -1.44 0.69 0.20
C 2.12 0.27 -1.14
C -1.66 -0.24 1.21
H 0.84 -0.85 0.24
H 2.54 -2.07 0.20
H 2.12 1.16 -1.74

Vibrational wavenumbers, cm⁻¹: 19, 25, 60, 84, 132, 176, 223, 283, 315, 378, 382, 443, 497, 555, 568, 602, 672, 679, 745, 781, 822, 870, 872, 890, 968, 982, 1004, 1007, 1016, 1020, 1087, 1090, 1108, 1136, 1166, 1226, 1243, 1264, 1266, 1306, 1340, 1365, 1371, 1386, 1443, 1470, 1531, 1599, 1641, 1665, 1703, 3124, 3148, 3159, 3173, 3176, 3185, 3192, 3195, 3202
Zero-point energy: 442.8 kJ/mol
Entropy at 298.15 K (vibrations below 60 cm^-1 counted as 60): 455.4 J/(mol K)
Rotational constants (GHz): 2.249, 0.260, 0.243

CC(C)c1ncc(B(O)O)s1, C6H10BNO2S:

21
C6H10BNO2S
C 0.34 -2.79 0.69
H 1.41 -2.64 0.55
C -0.14 1.91 0.40
H 0.93 -2.20 -1.94
B -0.47 3.37 0.79
C -0.12 -0.48 -0.10
O -1.76 3.68 1.12
H 0.10 -2.52 1.72
N 1.07 0.03 -0.28
H -0.36 -3.40 -1.89
H -1.86 4.60 1.35
C -0.44 -1.94 -0.30
H 1.97 1.92 -0.12
C -0.13 -2.35 -1.74
O 0.45 4.37 0.80
H 1.34 4.09 0.56
H 0.11 -3.84 0.55
C 1.05 1.36 -0.00
S -1.31 0.65 0.42
H -1.51 -2.07 -0.12
H -0.70 -1.76 -2.45

Vibrational wavenumbers, cm⁻¹: 23, 40, 79, 103, 171, 200, 231, 260, 268, 342, 356, 396, 445, 485, 524, 540, 587, 645, 674, 677, 715, 784, 887, 899, 938, 978, 987, 1029, 1079, 1090, 1114, 1137, 1210, 1231, 1283, 1344, 1382, 1397, 1400, 1417, 1424, 1475, 1493, 1498, 1507, 1523, 1561, 3039, 3041, 3045, 3118, 3120, 3126, 3130, 3190, 3862, 3895
Zero-point energy: 433.0 kJ/mol
Entropy at 298.15 K (vibrations below 60 cm^-1 counted as 60): 448.8 J/(mol K)
Rotational constants (GHz): 2.530, 0.488, 0.448

O=C(O)Cc1ccc(B(O)O)cc1, C8H9BO4:

22
C8H9BO4
H -3.76 -1.99 -1.10
C 1.70 0.03 0.15
O -3.38 -1.54 -0.34
C -3.25 -0.24 -0.70
C -0.32 1.24 -0.47
H -0.80 2.03 -1.03
C -0.47 -0.63 1.03
C 1.05 1.05 -0.56
H 4.71 -1.32 0.64
C 0.90 -0.81 0.94
H -1.06 -1.29 1.65
O 4.10 0.55 -0.67
H -2.97 0.25 1.35
O -3.59 0.17 -1.78
O 3.76 -1.26 0.76
H -2.86 1.61 0.21
H 1.38 -1.61 1.50
H 1.62 1.73 -1.19
H 3.67 1.27 -1.14
C -1.09 0.40 0.32
B 3.24 -0.21 0.06
C -2.59 0.57 0.38

Vibrational wavenumbers, cm⁻¹: 17, 31, 36, 54, 127, 147, 266, 294, 317, 402, 418, 440, 474, 493, 497, 572, 578, 617, 647, 664, 669, 739, 776, 826, 858, 866, 913, 956, 972, 995, 999, 1029, 1042, 1118, 1129, 1142, 1212, 1228, 1238, 1306, 1318, 1352, 1384, 1390, 1410, 1448, 1485, 1555, 1612, 1660, 1819, 3082, 3147, 3148, 3179, 3186, 3200, 3770, 3862, 3898
Zero-point energy: 442.7 kJ/mol
Entropy at 298.15 K (vibrations below 60 cm^-1 counted as 60): 461.9 J/(mol K)
Rotational constants (GHz): 2.074, 0.352, 0.326

CC(=O)OCCCS(C)(=O)=O, C6H12O4S:

23
C6H12O4S
S 1.86 0.78 -1.74
C 2.24 1.28 -0.09
H 3.31 1.15 0.00
C -0.66 -0.95 -0.54
C 0.11 1.06 -1.91
C -0.76 0.54 -0.77
H -1.57 -1.41 3.81
H -2.94 -1.02 2.74
H -2.22 -2.62 2.69
H 0.35 -1.27 -0.31
H -1.02 -1.51 -1.40
H -0.12 0.57 -2.86
H -0.01 2.13 -2.04
O 2.52 1.66 -2.65
C -2.00 -1.57 2.83
H 1.71 0.65 0.62
H -0.51 1.07 0.15
O 0.03 -0.60 1.99
O 2.10 -0.64 -1.83
H -1.80 0.79 -1.01
C -1.04 -1.11 1.78
O -1.53 -1.34 0.54
H 1.98 2.33 0.03

Vibrational wavenumbers, cm⁻¹: 40, 46, 62, 86, 116, 134, 205, 240, 266, 291, 307, 318, 346, 420, 456, 498, 544, 614, 668, 679, 773, 790, 840, 897, 972, 982, 1002, 1015, 1072, 1074, 1086, 1117, 1173, 1215, 1249, 1286, 1334, 1352, 1362, 1364, 1374, 1410, 1444, 1456, 1466, 1473, 1480, 1488, 1505, 1514, 1788, 3052, 3058, 3061, 3068, 3097, 3109, 3127, 3143, 3161, 3166, 3166, 3184
Zero-point energy: 491.0 kJ/mol
Entropy at 298.15 K (vibrations below 60 cm^-1 counted as 60): 469.2 J/(mol K)
Rotational constants (GHz): 2.312, 0.470, 0.442

CC1CCN(F)CC1, C6H12FN:

20
C6H12FN
H -0.52 0.33 -2.15
H -0.23 -1.23 -1.38
H 2.06 0.65 -2.10
C 0.75 0.41 -0.40
H 0.58 1.49 -0.29
H 2.90 0.62 -0.55
C -0.42 -0.17 -1.19
C 0.76 -0.20 1.00
H -1.97 1.03 -0.26
H 2.26 -0.87 -1.24
H 1.52 0.27 1.62
C -1.73 -0.02 -0.43
H -0.61 -0.54 2.65
F -2.83 -0.46 1.52
H -2.56 -0.49 -0.96
H -0.85 1.01 1.81
C 2.07 0.19 -1.11
H 1.00 -1.26 0.92
N -1.59 -0.71 0.85
C -0.59 -0.05 1.68

Vibrational wavenumbers, cm⁻¹: 118, 227, 250, 268, 280, 359, 377, 419, 470, 496, 603, 792, 815, 832, 914, 946, 976, 993, 1019, 1033, 1041, 1124, 1140, 1173, 1193, 1226, 1293, 1296, 1298, 1337, 1339, 1363, 1391, 1396, 1409, 1416, 1479, 1493, 1506, 1506, 1509, 1528, 2991, 2994, 3008, 3030, 3037, 3040, 3088, 3090, 3105, 3112, 3114, 3115
Zero-point energy: 468.7 kJ/mol
Entropy at 298.15 K (vibrations below 60 cm^-1 counted as 60): 356.1 J/(mol K)
Rotational constants (GHz): 4.484, 1.349, 1.108